## Bond dissociation enthalpy by substituent, calculated (gas phase, 298.15 K, from a machine-learned potential, ±2 kJ/mol)

substituent: molecule, product, bond dissociation enthalpy (kJ/mol)
phenyl: CC(=O)C(N)C(=O)NCc1ccccc1, CC(=O)C(N)C([NH])=O + [CH2]c1ccccc1, 363.9
isopropyl: CC(=O)C(N)C(=O)NCC(C)C, CC(=O)C(N)C([NH])=O + [CH2]C(C)C, 419.1
trifluoromethyl: CC(=O)C(N)C(=O)NCC(F)(F)F, CC(=O)C(N)C([NH])=O + [CH2]C(F)(F)F, 419.6
tert-butyl: CC(=O)C(N)C(=O)NCC(C)(C)C, CC(=O)C(N)C([NH])=O + [CH2]C(C)(C)C, 423.3
fluoro: CC(=O)C(N)C(=O)NCF, CC(=O)C(N)C([NH])=O + [CH2]F, 434.7

4-(trifluoromethyl)phenyl: OCC([SiH3])Cc1ccc(C(F)(F)F)cc1, OC[CH][SiH3] + [CH2]c1ccc(C(F)(F)F)cc1, 307.5
hydroxy: OCC([SiH3])CO, [CH2]O + OC[CH][SiH3], 349.0
methoxy: COCC([SiH3])CO, [CH2]OC + OC[CH][SiH3], 351.4
2-oxopropyl: CC(=O)CCC([SiH3])CO, [CH2]CC(C)=O + OC[CH][SiH3], 362.7
methylsulfonyl: CS(=O)(=O)CC([SiH3])CO, [CH2]S(C)(=O)=O + OC[CH][SiH3], 376.4

silyl: CC(=O)OC(=O)C[SiH3], C[C]=O + [O]C(=O)C[SiH3], 374.8
propargyl: C#CCCC(=O)OC(C)=O, C#CCCC([O])=O + C[C]=O, 377.5
carboxymethyl: CC(=O)OC(=O)CCC(=O)O, C[C]=O + [O]C(=O)CCC(=O)O, 382.9
fluoro: CC(=O)OC(=O)CF, C[C]=O + [O]C(=O)CF, 386.2
hydroxy: CC(=O)OC(=O)CO, C[C]=O + [O]C(=O)CO, 386.6